# Conformers (computed, gas phase, atoms numbered as in the SMILES, hydrogens last, from a machine-learned potential, ±0.1 kcal/mol)

## N#CC[C@H](Br)CCC(N)=O

{"conformer": "1", "shape": "C2-C3-C4-Br5 68°; C3-C4-C6-C7 -174°; C4-C6-C7-C8 65°; C6-C7-C8-N9 -171°; C7-C8-N9-H18 5°", "delta_e_kcal_per_mol": 0.00}
{"conformer": "2", "shape": "C2-C3-C4-Br5 -168°; C3-C4-C6-C7 -68°; C4-C6-C7-C8 -60°; C6-C7-C8-N9 141°; C7-C8-N9-H18 -23°", "delta_e_kcal_per_mol": 0.50}
{"conformer": "3", "shape": "C2-C3-C4-Br5 -178°; C3-C4-C6-C7 179°; C4-C6-C7-C8 63°; C6-C7-C8-N9 -176°; C7-C8-N9-H18 4°", "delta_e_kcal_per_mol": 0.75}
{"conformer": "4", "shape": "C2-C3-C4-Br5 73°; C3-C4-C6-C7 -54°; C4-C6-C7-C8 -57°; C6-C7-C8-N9 -109°; C7-C8-N9-H18 -5°", "delta_e_kcal_per_mol": 0.80}
{"conformer": "5", "shape": "C2-C3-C4-Br5 -62°; C3-C4-C6-C7 -175°; C4-C6-C7-C8 66°; C6-C7-C8-N9 -167°; C7-C8-N9-H18 8°", "delta_e_kcal_per_mol": 0.84}

19
N#CC[C@H](Br)CCC(N)=O conformer 1, 0.00 kcal/mol
N -0.6390 3.2793 2.4285
C 0.1719 2.5904 1.9776
C 1.1798 1.6934 1.4107
C 0.6680 0.9096 0.2087
Br 0.3556 2.1492 -1.2751
C -0.5863 0.1142 0.5158
C -1.0429 -0.7845 -0.6186
C -0.0389 -1.8808 -0.9231
N -0.2994 -2.6004 -2.0426
O 0.9190 -2.1158 -0.2086
H 2.0571 2.2770 1.1387
H 1.4753 0.9796 2.1822
H 1.4593 0.2548 -0.1409
H -0.3593 -0.5058 1.3861
H -1.3891 0.7984 0.7918
H -1.2301 -0.2005 -1.5213
H -1.9860 -1.2647 -0.3509
H -1.0529 -2.3628 -2.6575
H 0.3379 -3.3305 -2.3016

19
N#CC[C@H](Br)CCC(N)=O conformer 2, 0.50 kcal/mol
N 1.7405 1.6604 1.2084
C 1.5787 1.3251 0.1139
C 1.3583 0.8664 -1.2595
C 0.4843 -0.3890 -1.3261
Br 0.6263 -1.0558 -3.1570
C -0.9886 -0.1858 -1.0064
C -1.2669 0.1624 0.4554
C -0.7780 -0.9337 1.3859
N -0.2172 -0.5112 2.5481
O -0.9279 -2.1106 1.1123
H 0.9003 1.6714 -1.8347
H 2.3325 0.6598 -1.6986
H 0.9048 -1.1825 -0.7129
H -1.5072 -1.1138 -1.2373
H -1.3910 0.5921 -1.6575
H -2.3482 0.2207 0.5904
H -0.8607 1.1310 0.7385
H 0.1699 0.4145 2.6052
H 0.1901 -1.2215 3.1316

19
N#CC[C@H](Br)CCC(N)=O conformer 3, 0.75 kcal/mol
N -3.0939 2.2481 0.1327
C -2.0185 2.2973 -0.2884
C -0.6568 2.3385 -0.8270
C 0.1743 1.1599 -0.3275
Br 1.9685 1.3845 -1.0810
C -0.4119 -0.1806 -0.7267
C 0.3925 -1.3903 -0.2833
C 0.4934 -1.5102 1.2261
N 1.2740 -2.5310 1.6629
O -0.0876 -0.7642 1.9918
H -0.7127 2.3205 -1.9157
H -0.1925 3.2784 -0.5347
H 0.3125 1.2113 0.7473
H -1.4068 -0.2322 -0.2793
H -0.5322 -0.2073 -1.8115
H 1.3984 -1.3609 -0.7055
H -0.0824 -2.2979 -0.6606
H 1.7849 -3.1136 1.0291
H 1.3967 -2.6502 2.6513

19
N#CC[C@H](Br)CCC(N)=O conformer 4, 0.80 kcal/mol
N -3.2633 -0.9307 1.1231
C -2.2698 -0.4282 1.4347
C -0.9872 0.1873 1.7728
C -0.4996 1.1529 0.6985
Br -1.5660 2.7913 0.7566
C -0.5595 0.6073 -0.7199
C 0.1568 -0.7367 -0.9108
C 1.6105 -0.6705 -0.5022
N 2.5165 -0.7294 -1.5078
O 1.9433 -0.5404 0.6643
H -1.0778 0.7027 2.7265
H -0.2355 -0.5957 1.8835
H 0.5039 1.4668 0.9629
H -1.6053 0.4787 -1.0005
H -0.1353 1.3532 -1.3922
H 0.0526 -1.0375 -1.9530
H -0.3188 -1.5060 -0.3031
H 2.2424 -0.8788 -2.4585
H 3.4919 -0.6863 -1.2749

## N#CC[C@H](Br)CCC1CCC1

{"conformer": "1", "shape": "C2-C3-C4-Br5 -174°; C3-C4-C6-C7 -178°; C4-C6-C7-C8 58°; C6-C7-C8-C9 59°", "delta_e_kcal_per_mol": 0.00}
{"conformer": "2", "shape": "C2-C3-C4-Br5 -174°; C3-C4-C6-C7 -173°; C4-C6-C7-C8 178°; C6-C7-C8-C9 -171°", "delta_e_kcal_per_mol": 0.08}
{"conformer": "3", "shape": "C2-C3-C4-Br5 179°; C3-C4-C6-C7 53°; C4-C6-C7-C8 178°; C6-C7-C8-C9 66°", "delta_e_kcal_per_mol": 0.28}
{"conformer": "4", "shape": "C2-C3-C4-Br5 72°; C3-C4-C6-C7 -59°; C4-C6-C7-C8 -174°; C6-C7-C8-C9 174°", "delta_e_kcal_per_mol": 0.82}
{"conformer": "5", "shape": "C2-C3-C4-Br5 69°; C3-C4-C6-C7 -171°; C4-C6-C7-C8 178°; C6-C7-C8-C9 -66°", "delta_e_kcal_per_mol": 0.84}

## N#CC[C@H](Br)CCS

{"conformer": "1", "shape": "C2-C3-C4-Br5 -176°; C3-C4-C6-C7 -176°; C4-C6-C7-S8 59°; C6-C7-S8-H16 63°", "delta_e_kcal_per_mol": 0.00}
{"conformer": "2", "shape": "C2-C3-C4-Br5 -174°; C3-C4-C6-C7 -174°; C4-C6-C7-S8 -178°; C6-C7-S8-H16 -62°", "delta_e_kcal_per_mol": 0.95}
{"conformer": "3", "shape": "C2-C3-C4-Br5 -63°; C3-C4-C6-C7 -180°; C4-C6-C7-S8 59°; C6-C7-S8-H16 -82°", "delta_e_kcal_per_mol": 0.97}
{"conformer": "4", "shape": "C2-C3-C4-Br5 179°; C3-C4-C6-C7 55°; C4-C6-C7-S8 174°; C6-C7-S8-H16 64°", "delta_e_kcal_per_mol": 1.50}
{"conformer": "5", "shape": "C2-C3-C4-Br5 -179°; C3-C4-C6-C7 55°; C4-C6-C7-S8 176°; C6-C7-S8-H16 -67°", "delta_e_kcal_per_mol": 1.74}

16
N#CC[C@H](Br)CCS conformer 1, 0.00 kcal/mol
N -2.9012 0.0756 -1.5429
C -1.8551 0.5675 -1.5443
C -0.5192 1.1664 -1.5024
C 0.1880 0.8099 -0.1973
Br 1.8951 1.7601 -0.1868
C 0.4135 -0.6788 -0.0310
C 1.0218 -1.0794 1.3046
S 0.0332 -0.5925 2.7459
H 0.0571 0.8058 -2.3544
H -0.6141 2.2464 -1.5969
H -0.3553 1.2118 0.6537
H -0.5572 -1.1705 -0.1437
H 1.0560 -1.0363 -0.8398
H 1.1896 -2.1532 1.3313
H 1.9842 -0.5901 1.4490
H -1.0363 -1.3426 2.4550

16
N#CC[C@H](Br)CCS conformer 2, 0.95 kcal/mol
N 2.6890 1.9866 0.0610
C 2.3726 0.8965 -0.1576
C 1.9297 -0.4772 -0.4056
C 0.5883 -0.7392 0.2760
Br 0.1881 -2.6376 0.0474
C -0.5357 0.1119 -0.2851
C -1.8381 -0.0308 0.4829
S -3.1859 0.9512 -0.2206
H 1.8379 -0.6340 -1.4802
H 2.6867 -1.1634 -0.0311
H 0.6838 -0.6055 1.3513
H -0.2076 1.1545 -0.2428
H -0.6933 -0.1361 -1.3360
H -2.1940 -1.0595 0.4454
H -1.7020 0.2333 1.5308
H -2.6196 2.1492 -0.0358

16
N#CC[C@H](Br)CCS conformer 3, 0.97 kcal/mol
N -0.5669 0.7426 3.8714
C -0.6129 0.1514 2.8796
C -0.6451 -0.6043 1.6287
C -0.1305 0.1917 0.4368
Br -1.2921 1.7351 0.1421
C -0.0618 -0.6673 -0.8091
C 0.4491 0.0473 -2.0512
S 2.1124 0.7512 -1.8776
H -0.0163 -1.4889 1.7503
H -1.6647 -0.9418 1.4440
H 0.8420 0.6223 0.6610
H 0.6039 -1.5050 -0.5828
H -1.0534 -1.0776 -1.0174
H 0.5250 -0.6628 -2.8724
H -0.2335 0.8347 -2.3583
H 1.7447 1.8714 -1.2451

16
N#CC[C@H](Br)CCS conformer 4, 1.50 kcal/mol
N 1.4830 2.6014 0.6869
C 0.9935 1.6519 1.1288
C 0.3419 0.4461 1.6435
C -0.9197 0.1326 0.8394
Br -1.6914 -1.4998 1.5873
C -0.7044 -0.0132 -0.6593
C 0.3552 -1.0304 -1.0515
S 0.4516 -1.2846 -2.8416
H 1.0449 -0.3838 1.5922
H 0.0893 0.5989 2.6909
H -1.6721 0.8934 1.0280
H -1.6520 -0.2785 -1.1258
H -0.4206 0.9705 -1.0434
H 1.3405 -0.7497 -0.6839
H 0.1126 -2.0106 -0.6424
H 0.8479 -0.0443 -3.1491

## N#CC[C@H](Br)CCc1ccc(C#N)cc1

{"conformer": "1", "shape": "C2-C3-C4-Br5 -175°; C3-C4-C6-C7 -175°; C4-C6-C7-C8 57°; C6-C7-C8-C9 70°", "delta_e_kcal_per_mol": 0.00}
{"conformer": "2", "shape": "C2-C3-C4-Br5 69°; C3-C4-C6-C7 -174°; C4-C6-C7-C8 58°; C6-C7-C8-C9 76°", "delta_e_kcal_per_mol": 0.60}
{"conformer": "3", "shape": "C2-C3-C4-Br5 -173°; C3-C4-C6-C7 -173°; C4-C6-C7-C8 179°; C6-C7-C8-C9 98°", "delta_e_kcal_per_mol": 1.03}
{"conformer": "4", "shape": "C2-C3-C4-Br5 -178°; C3-C4-C6-C7 71°; C4-C6-C7-C8 -61°; C6-C7-C8-C9 118°", "delta_e_kcal_per_mol": 1.12}
{"conformer": "5", "shape": "C2-C3-C4-Br5 179°; C3-C4-C6-C7 53°; C4-C6-C7-C8 175°; C6-C7-C8-C9 86°", "delta_e_kcal_per_mol": 1.16}

## N#CCC[C@H](Br)C=O

{"conformer": "1", "shape": "C2-C3-C4-C5 -57°; C3-C4-C5-Br6 -64°; C4-C5-C7-O8 -2°", "delta_e_kcal_per_mol": 0.00}
{"conformer": "2", "shape": "C2-C3-C4-C5 59°; C3-C4-C5-Br6 -173°; C4-C5-C7-O8 2°", "delta_e_kcal_per_mol": 0.21}
{"conformer": "3", "shape": "C2-C3-C4-C5 -178°; C3-C4-C5-Br6 59°; C4-C5-C7-O8 -7°", "delta_e_kcal_per_mol": 1.07}
{"conformer": "4", "shape": "C2-C3-C4-C5 -178°; C3-C4-C5-Br6 -64°; C4-C5-C7-O8 -3°", "delta_e_kcal_per_mol": 1.39}
{"conformer": "5", "shape": "C2-C3-C4-C5 176°; C3-C4-C5-Br6 -172°; C4-C5-C7-O8 1°", "delta_e_kcal_per_mol": 1.63}

14
N#CCC[C@H](Br)C=O conformer 1, 0.00 kcal/mol
N 1.9955 0.2467 -2.3901
C 0.9688 0.5582 -1.9592
C -0.3127 0.9140 -1.3492
C -0.2965 0.6713 0.1599
C 0.0382 -0.7529 0.5365
Br -1.3159 -2.0115 -0.1018
C 0.1123 -0.9738 2.0302
O -0.0397 -0.0860 2.8290
H -1.0937 0.3215 -1.8240
H -0.5179 1.9631 -1.5566
H 0.4488 1.3137 0.6310
H -1.2635 0.9414 0.5805
H 0.9636 -1.0949 0.0724
H 0.3126 -2.0107 2.3414

14
N#CCC[C@H](Br)C=O conformer 2, 0.21 kcal/mol
N -2.4290 1.3968 1.2234
C -1.9218 0.8843 0.3195
C -1.2145 0.2430 -0.7897
C 0.2931 0.5218 -0.7295
C 0.9077 0.0306 0.5631
Br 2.7673 0.6080 0.7076
C 0.9696 -1.4747 0.6881
O 0.5955 -2.2201 -0.1823
H -1.6214 0.6235 -1.7251
H -1.4058 -0.8278 -0.7563
H 0.7726 0.0200 -1.5680
H 0.4714 1.5913 -0.8221
H 0.4202 0.4548 1.4404
H 1.3952 -1.8513 1.6309

14
N#CCC[C@H](Br)C=O conformer 3, 1.07 kcal/mol
N -0.7898 2.0547 2.9406
C -0.7630 1.2559 2.1055
C -0.7098 0.2706 1.0274
C 0.2599 0.7234 -0.0654
C 0.3369 -0.2130 -1.2535
Br -1.3936 -0.4585 -2.1301
C 0.8550 -1.6004 -0.9438
O 1.2922 -1.9091 0.1350
H -0.3970 -0.6850 1.4429
H -1.7137 0.1521 0.6216
H 1.2644 0.7944 0.3547
H -0.0219 1.7144 -0.4172
H 0.9638 0.2142 -2.0357
H 0.8167 -2.3137 -1.7820

14
N#CCC[C@H](Br)C=O conformer 4, 1.39 kcal/mol
N 2.5013 2.6510 0.9113
C 1.8538 1.9354 0.2753
C 1.0275 1.0176 -0.5067
C 0.1423 0.1605 0.3952
C -0.6841 -0.8338 -0.3854
Br -1.9755 0.0446 -1.5632
C -1.5106 -1.7478 0.4941
O -1.4635 -1.7133 1.6958
H 1.6886 0.3900 -1.1058
H 0.4187 1.6015 -1.1960
H 0.7591 -0.4052 1.0951
H -0.5143 0.7895 0.9941
H -0.0775 -1.4402 -1.0588
H -2.1657 -2.4499 -0.0450

## N#CCC[C@H](Br)CCl

{"conformer": "1", "shape": "C2-C3-C4-C5 -58°; C3-C4-C5-Br6 -64°; C4-C5-C7-Cl8 -66°", "delta_e_kcal_per_mol": 0.00}
{"conformer": "2", "shape": "C2-C3-C4-C5 -179°; C3-C4-C5-Br6 -66°; C4-C5-C7-Cl8 -67°", "delta_e_kcal_per_mol": 0.62}
{"conformer": "3", "shape": "C2-C3-C4-C5 -175°; C3-C4-C5-Br6 69°; C4-C5-C7-Cl8 -58°", "delta_e_kcal_per_mol": 0.94}
{"conformer": "4", "shape": "C2-C3-C4-C5 -59°; C3-C4-C5-Br6 -64°; C4-C5-C7-Cl8 56°", "delta_e_kcal_per_mol": 0.96}
{"conformer": "5", "shape": "C2-C3-C4-C5 54°; C3-C4-C5-Br6 178°; C4-C5-C7-Cl8 51°", "delta_e_kcal_per_mol": 1.41}

15
N#CCC[C@H](Br)CCl conformer 1, 0.00 kcal/mol
N -1.5967 1.3238 -2.4909
C -1.1825 1.5107 -1.4279
C -0.6387 1.6966 -0.0822
C 0.3977 0.6259 0.2589
C -0.1339 -0.7901 0.1702
Br -1.5380 -1.0645 1.5085
C 0.9121 -1.8501 0.4395
Cl 2.1474 -1.8389 -0.8516
H -0.1859 2.6851 -0.0266
H -1.4651 1.6685 0.6269
H 0.7738 0.8096 1.2661
H 1.2384 0.7024 -0.4323
H -0.6192 -0.9703 -0.7867
H 0.4691 -2.8398 0.4462
H 1.4217 -1.6689 1.3820

15
N#CCC[C@H](Br)CCl conformer 2, 0.62 kcal/mol
N 2.3673 -2.5926 -1.6761
C 2.0143 -1.7661 -0.9492
C 1.5356 -0.7249 -0.0419
C 0.0745 -0.3777 -0.3209
C -0.4487 0.7179 0.5848
Br -0.4941 0.0948 2.4416
C -1.8603 1.1538 0.2557
Cl -1.8941 1.9684 -1.3341
H 1.6563 -1.0751 0.9822
H 2.1670 0.1554 -0.1659
H -0.0263 -0.0332 -1.3509
H -0.5463 -1.2673 -0.2096
H 0.2156 1.5794 0.5958
H -2.5313 0.3010 0.2038
H -2.2294 1.8662 0.9846

15
N#CCC[C@H](Br)CCl conformer 3, 0.94 kcal/mol
N -2.1705 -0.2896 -3.0886
C -1.3493 -0.0764 -2.3036
C -0.3297 0.1858 -1.2898
C -0.8731 -0.0781 0.1145
C 0.1008 0.2828 1.2220
Br 0.3417 2.2256 1.3095
C 1.4926 -0.2987 1.0940
Cl 1.4120 -2.0827 1.0196
H 0.5256 -0.4565 -1.5006
H -0.0053 1.2222 -1.3863
H -1.7950 0.4810 0.2644
H -1.1127 -1.1372 0.2137
H -0.3254 0.0189 2.1854
H 2.0988 -0.0394 1.9548
H 1.9895 0.0423 0.1910

15
N#CCC[C@H](Br)CCl conformer 4, 0.96 kcal/mol
N 0.8690 -3.0730 -0.6438
C 0.8719 -1.9880 -1.0435
C 0.8533 -0.5931 -1.4850
C 0.6102 0.3591 -0.3145
C -0.6983 0.1074 0.4089
Br -2.2084 0.4547 -0.7801
C -0.8509 0.9018 1.6866
Cl -0.6835 2.6569 1.4448
H 1.8062 -0.3669 -1.9603
H 0.0709 -0.4793 -2.2346
H 1.4172 0.2490 0.4145
H 0.6332 1.3845 -0.6784
H -0.7971 -0.9473 0.6665
H -1.8237 0.7306 2.1352
H -0.0699 0.6036 2.3837